Bonds broken and formed, computed (isolated molecules, 298.15 K, bond dissociation enthalpies in kJ/mol, from a machine-learned potential, ±2 kJ/mol)

CSCC(=O)CF + water (O) -> OCF + CSCC=O
Broken: C-C in CSCC(=O)CF 350, O-H in water (O) 496
Formed: C-O in OCF 432, C-H in CSCC=O 377
ΔH = 846 - 809 = 37 kJ/mol

CSCC(=O)CNC(C)=O + chlorine (ClCl) -> CSCC(=O)C(Cl)NC(C)=O + hydrogen chloride (Cl)
Broken: C-H in CSCC(=O)CNC(C)=O 339, Cl-Cl in chlorine (ClCl) 242
Formed: C-Cl in CSCC(=O)C(Cl)NC(C)=O 265, H-Cl in hydrogen chloride (Cl) 431
ΔH = 581 - 696 = -115 kJ/mol

CSCC(=O)COP(=O)(O)O + hydrogen bromide (Br) -> CSCC(=O)CBr + phosphoric acid (O=P(O)(O)O)
Broken: C-O in CSCC(=O)COP(=O)(O)O 372, Br-H in hydrogen bromide (Br) 365
Formed: C-Br in CSCC(=O)CBr 262, O-H in phosphoric acid (O=P(O)(O)O) 480
ΔH = 737 - 742 = -5 kJ/mol

CSCC(=O)CS + bromine (BrBr) -> SCBr + CSCC(=O)Br
Broken: C-C in CSCC(=O)CS 327, Br-Br in bromine (BrBr) 192
Formed: C-Br in SCBr 261, C-Br in CSCC(=O)Br 287
ΔH = 519 - 548 = -29 kJ/mol

CSCC(C)=O + chloromethane (CCl) -> CCC(=O)CSC + hydrogen chloride (Cl)
Broken: C-H in CSCC(C)=O 402, C-Cl in chloromethane (CCl) 350
Formed: C-C in CCC(=O)CSC 353, H-Cl in hydrogen chloride (Cl) 431
ΔH = 752 - 784 = -32 kJ/mol

C[Si](C)(C)CC(=O)Cc1cccs1 + chlorine (ClCl) -> C[Si](C)(C)CC(=O)Cc1sccc1Cl + hydrogen chloride (Cl)
Broken: C-H in C[Si](C)(C)CC(=O)Cc1cccs1 484, Cl-Cl in chlorine (ClCl) 242
Formed: C-Cl in C[Si](C)(C)CC(=O)Cc1sccc1Cl 417, H-Cl in hydrogen chloride (Cl) 431
ΔH = 726 - 848 = -122 kJ/mol